Deprotonation enthalpies of CN(CCN)C(=O)CO (calculated, isolated molecules, 298.15 K, from a machine-learned potential, ±0.02 eV)

ion formed: atom | deprotonation enthalpy (eV)
CN(CCN)C(=O)C[O-]: O | 15.669
CN(CCN)C(=O)[CH-]O: C | 16.048